# Computed enthalpies of homolysis (gas phase, 298.15 K, from a machine-learned potential, ±2 kJ/mol)

## O=[N+]([O-])c1cc(S)[nH]n1

| bond | radicals formed | enthalpy of homolysis (kJ/mol) |
| --- | --- | --- |
| C-N | O=[N+][O-] + Sc1c[c]n[nH]1 | 306 |
| S-H | O=[N+]([O-])c1cc([S])[nH]n1 + [H] (hydrogen atom) | 326 |
| C-S | O=[N+]([O-])c1c[c][nH]n1 + [SH] (sulfanyl radical) | 395 |
| N-H | O=[N+]([O-])C1=N[N]C(S)=C1 + [H] (hydrogen atom) | 422 |
| C-H | O=[N+]([O-])c1[c]c(S)[nH]n1 + [H] (hydrogen atom) | 517 |

## O=C1NC(=O)C(Cc2ccccc2)C1CCO

| bond | radicals formed | enthalpy of homolysis (kJ/mol) |
| --- | --- | --- |
| C-C | O=C1[CH]C(CCO)C(=O)N1 + [CH2]c1ccccc1 (benzyl radical) | 311 |
| C-C | O=C1[CH]C(Cc2ccccc2)C(=O)N1 + [CH2]CO | 364 |
| C-C | [CH2]C1C(=O)NC(=O)C1Cc1ccccc1 + [CH2]O | 372 |
| C-H | O=C1NC(=O)C(CCO)C1[CH]c1ccccc1 + [H] (hydrogen atom) | 379 |
| C-H | O=C1NC(=O)C(Cc2ccccc2)[C]1CCO + [H] (hydrogen atom) | 382 |
| C-H | O=C1NC(=O)C(CCO)[C]1Cc1ccccc1 + [H] (hydrogen atom) | 383 |
| C-H | O=C1NC(=O)C(Cc2ccccc2)C1C[CH]O + [H] (hydrogen atom) | 389 |
| C-O | [CH2]CC1C(=O)NC(=O)C1Cc1ccccc1 + [OH] (hydroxyl radical) | 401 |
| C-H | O=C1NC(=O)C(Cc2ccccc2)C1[CH]CO + [H] (hydrogen atom) | 418 |
| C-C | [CH2]C1C(=O)NC(=O)C1CCO + [c]1ccccc1 (phenyl radical) | 439 |
| O-H | [O]CCC1C(=O)NC(=O)C1Cc1ccccc1 + [H] (hydrogen atom) | 443 |
| C-H | O=C1NC(=O)C(Cc2[c]cccc2)C1CCO + [H] (hydrogen atom) | 471 |
| C-H | O=C1NC(=O)C(Cc2c[c]ccc2)C1CCO + [H] (hydrogen atom) | 471 |
| C-H | O=C1NC(=O)C(Cc2cc[c]cc2)C1CCO + [H] (hydrogen atom) | 473 |
| N-H | O=C1[N]C(=O)C(Cc2ccccc2)C1CCO + [H] (hydrogen atom) | 513 |

## NCCC(=O)ON=CC1CC1

| bond | radicals formed | enthalpy of homolysis (kJ/mol) |
| --- | --- | --- |
| N-O | NCCC([O])=O + [N]=CC1CC1 | 218 |
| C-O | NCC[C]=O + [O]N=CC1CC1 | 312 |
| C-C | [CH2]N + [CH2]C(=O)ON=CC1CC1 | 337 |
| C-N | [NH2] (amino radical) + [CH2]CC(=O)ON=CC1CC1 | 365 |
| C-H | N[CH]CC(=O)ON=CC1CC1 + [H] (hydrogen atom) | 387 |
| C-C | [CH2]CN + O=[C]ON=CC1CC1 | 388 |
| C-H | NC[CH]C(=O)ON=CC1CC1 + [H] (hydrogen atom) | 406 |
| C-H | NCCC(=O)ON=C[C]1CC1 + [H] (hydrogen atom) | 409 |
| N-H | [NH]CCC(=O)ON=CC1CC1 + [H] (hydrogen atom) | 423 |
| C-H | NCCC(=O)ON=[C]C1CC1 + [H] (hydrogen atom) | 433 |
| C-C | [CH]=NOC(=O)CCN + [CH]1CC1 | 450 |
| C-H | NCCC(=O)ON=CC1[CH]C1 + [H] (hydrogen atom) | 456 |

## SCC=CCC1CC1

| bond | radicals formed | enthalpy of homolysis (kJ/mol) |
| --- | --- | --- |
| C-S | [SH] (sulfanyl radical) + [CH2]C=CCC1CC1 | 254 |
| C-H | S[CH]C=CCC1CC1 + [H] (hydrogen atom) | 347 |
| C-H | SCC=C[CH]C1CC1 + [H] (hydrogen atom) | 348 |
| C-C | [CH2]C=CCS + [CH]1CC1 | 350 |
| S-H | [S]CC=CCC1CC1 + [H] (hydrogen atom) | 366 |
| C-C | [CH2]S + [CH]=CCC1CC1 | 399 |
| C-C | [CH]=CCS + [CH2]C1CC1 | 413 |
| C-H | SCC=CC[C]1CC1 + [H] (hydrogen atom) | 446 |
| C-H | SC[C]=CCC1CC1 + [H] (hydrogen atom) | 453 |
| C-H | SCC=[C]CC1CC1 + [H] (hydrogen atom) | 454 |
| C-H | SCC=CCC1[CH]C1 + [H] (hydrogen atom) | 455 |

## C=CCOC(=O)NCS(C)(=O)=O

| bond | radicals formed | enthalpy of homolysis (kJ/mol) |
| --- | --- | --- |
| C-S | [CH2]NC(=O)OCC=C + C[S](=O)=O | 279 |
| C-S | C=CCOC(=O)NC[S](=O)=O + [CH3] (methyl radical) | 302 |
| C-O | [CH2]C=C (allyl radical) + CS(=O)(=O)CNC([O])=O | 320 |
| C-H | C=C[CH]OC(=O)NCS(C)(=O)=O + [H] (hydrogen atom) | 351 |
| C-H | C=CCOC(=O)N[CH]S(C)(=O)=O + [H] (hydrogen atom) | 394 |
| C-N | C=CCOC([NH])=O + [CH2]S(C)(=O)=O | 419 |
| C-C | [CH]=C (vinyl radical) + [CH2]OC(=O)NCS(C)(=O)=O | 420 |
| C-O | C=CC[O] + CS(=O)(=O)CN[C]=O | 425 |
| C-N | C=CCO[C]=O + CS(=O)(=O)C[NH] | 432 |
| C-H | [CH2]S(=O)(=O)CNC(=O)OCC=C + [H] (hydrogen atom) | 438 |
| C-H | C=[C]COC(=O)NCS(C)(=O)=O + [H] (hydrogen atom) | 458 |
| N-H | C=CCOC(=O)[N]CS(C)(=O)=O + [H] (hydrogen atom) | 467 |
| C-H | [CH]=CCOC(=O)NCS(C)(=O)=O + [H] (hydrogen atom) | 469 |

## C=CCC(=O)C(=O)P(C)C

| bond | radicals formed | enthalpy of homolysis (kJ/mol) |
| --- | --- | --- |
| C-P | C=CCC(=O)[C]=O + C[P]C | 270 |
| C-C | C=CC[C]=O + CP(C)[C]=O | 280 |
| C-C | [CH2]C=C (allyl radical) + CP(C)C(=O)[C]=O | 283 |
| C-P | C=CCC(=O)C(=O)[P]C + [CH3] (methyl radical) | 308 |
| C-H | C=C[CH]C(=O)C(=O)P(C)C + [H] (hydrogen atom) | 332 |
| C-C | [CH]=C (vinyl radical) + [CH2]C(=O)C(=O)P(C)C | 390 |
| C-H | [CH2]P(C)C(=O)C(=O)CC=C + [H] (hydrogen atom) | 407 |
| C-H | C=[C]CC(=O)C(=O)P(C)C + [H] (hydrogen atom) | 455 |
| C-H | [CH]=CCC(=O)C(=O)P(C)C + [H] (hydrogen atom) | 466 |